Vibrations, computed (isolated molecules, harmonic)

**C=CO[C@H](/C=C\OC(F)(F)F)C(C)(C)C, C10H15F3O2**

Vibrational wavenumbers, cm⁻¹: 6, 25, 51, 78, 84, 89, 157, 194, 203, 214, 229, 260, 265, 278, 309, 338, 372, 403, 429, 439, 469, 502, 550, 570, 609, 624, 647, 710, 729, 754, 811, 841, 891, 937, 947, 955, 959, 965, 973, 991, 1027, 1046, 1062, 1077, 1143, 1211, 1224, 1235, 1260, 1269, 1276, 1298, 1321, 1352, 1359, 1376, 1401, 1403, 1430, 1441, 1451, 1486, 1494, 1496, 1511, 1512, 1529, 1678, 1734, 3030, 3032, 3036, 3046, 3102, 3106, 3108, 3116, 3124, 3131, 3180, 3200, 3204, 3229, 3274
Zero-point energy: 6.563 eV
Entropy at 298.15 K (vibrations below 60 cm^-1 counted as 60): 535.6 J/(mol K)
Rotational constants (GHz): 0.880, 0.351, 0.294

**O=C(CCO)NCc1cccs1, C8H11NO2S**

Vibrational wavenumbers, cm⁻¹: 18, 35, 47, 60, 153, 172, 216, 265, 290, 340, 408, 459, 489, 524, 569, 593, 612, 647, 683, 716, 728, 763, 838, 845, 872, 893, 915, 966, 1028, 1065, 1067, 1081, 1100, 1114, 1188, 1216, 1225, 1249, 1281, 1312, 1372, 1392, 1401, 1408, 1452, 1466, 1474, 1481, 1518, 1554, 1580, 1721, 3008, 3041, 3077, 3094, 3102, 3133, 3202, 3224, 3252, 3642, 3739
Zero-point energy: 5.045 eV
Entropy at 298.15 K (vibrations below 60 cm^-1 counted as 60): 459.1 J/(mol K)
Rotational constants (GHz): 1.973, 0.403, 0.365

**C=C[C@H]1CCCC[C@H]1C, C9H16**

Vibrational wavenumbers, cm⁻¹: 70, 112, 185, 232, 243, 297, 303, 349, 372, 419, 455, 531, 609, 698, 777, 819, 864, 869, 900, 934, 941, 983, 997, 1010, 1025, 1047, 1065, 1104, 1119, 1131, 1162, 1202, 1250, 1274, 1286, 1317, 1324, 1339, 1342, 1364, 1374, 1388, 1392, 1403, 1414, 1469, 1488, 1494, 1496, 1501, 1504, 1510, 1688, 2995, 3014, 3017, 3021, 3027, 3030, 3031, 3065, 3074, 3075, 3081, 3104, 3109, 3138, 3152, 3231
Zero-point energy: 6.299 eV
Entropy at 298.15 K (vibrations below 60 cm^-1 counted as 60): 389.5 J/(mol K)
Rotational constants (GHz): 2.106, 1.462, 1.042

**C[P@](CNO)c1cc(C[C@@H]2Cc3nc[nH]c3O2)nnn1, C11H15N6O2P**

Vibrational wavenumbers, cm⁻¹: 26, 37, 51, 78, 93, 121, 142, 147, 163, 174, 200, 211, 229, 248, 252, 268, 318, 356, 385, 395, 406, 424, 465, 483, 488, 545, 617, 653, 681, 724, 726, 734, 750, 754, 766, 774, 778, 814, 838, 852, 890, 897, 904, 916, 919, 937, 963, 975, 984, 1024, 1029, 1035, 1057, 1080, 1103, 1134, 1145, 1162, 1196, 1218, 1236, 1250, 1269, 1274, 1316, 1328, 1329, 1338, 1366, 1375, 1396, 1408, 1435, 1462, 1470, 1472, 1487, 1492, 1509, 1527, 1563, 1568, 1612, 1686, 2998, 3045, 3050, 3055, 3078, 3096, 3119, 3122, 3136, 3145, 3198, 3275, 3486, 3500, 3679
Zero-point energy: 7.431 eV
Entropy at 298.15 K (vibrations below 60 cm^-1 counted as 60): 572.9 J/(mol K)
Rotational constants (GHz): 0.473, 0.288, 0.237

**CCN(C(=O)O)C(=O)OC, C5H9NO4**

Vibrational wavenumbers, cm⁻¹: 73, 80, 111, 116, 160, 187, 219, 235, 375, 398, 434, 435, 492, 618, 702, 774, 794, 796, 836, 852, 970, 985, 1097, 1121, 1184, 1189, 1207, 1236, 1276, 1334, 1396, 1421, 1436, 1486, 1496, 1498, 1503, 1510, 1511, 1521, 1734, 1852, 3048, 3075, 3114, 3128, 3135, 3164, 3173, 3190, 3370
Zero-point energy: 4.156 eV
Entropy at 298.15 K (vibrations below 60 cm^-1 counted as 60): 419.8 J/(mol K)
Rotational constants (GHz): 1.933, 1.126, 0.756

**CP(C)/C=C/c1cccc(C(F)F)c1, C11H13F2P**

Vibrational wavenumbers, cm⁻¹: 13, 21, 54, 64, 76, 153, 165, 198, 202, 232, 236, 248, 288, 315, 339, 424, 434, 482, 526, 554, 593, 678, 689, 705, 722, 771, 805, 821, 834, 846, 892, 916, 931, 940, 968, 979, 997, 1004, 1016, 1098, 1113, 1132, 1188, 1193, 1230, 1284, 1304, 1314, 1329, 1344, 1351, 1392, 1406, 1467, 1467, 1476, 1481, 1482, 1520, 1629, 1657, 1664, 3024, 3026, 3085, 3106, 3112, 3113, 3129, 3129, 3140, 3179, 3198, 3206, 3212
Zero-point energy: 5.785 eV
Entropy at 298.15 K (vibrations below 60 cm^-1 counted as 60): 516.5 J/(mol K)
Rotational constants (GHz): 1.091, 0.246, 0.213